Relaxed molecules: calculated positions (Å); atoms in the order of the SMILES, hydrogens last

{"atoms": ["C", "C", "C", "C", "C", "S", "C", "O", "O", "C", "C", "O", "H", "H", "H", "H", "H", "H", "H", "H", "H", "H", "H", "H"],
 "positions": [[-2.695, -1.396, 2.626], [-2.365, -0.591, 1.793], [-1.927, 0.374, 0.789], [-0.411, 0.545, 0.79], [0.338, -0.738, 0.457], [0.186, -1.168, -1.298], [0.844, -2.829, -1.115], [1.221, -0.39, -2.024], [-0.158, 1.547, -0.201], [1.097, 2.064, -0.206], [1.316, 2.905, -1.419], [1.9, 1.829, 0.659], [-3.002, -2.098, 3.362], [-2.381, 1.345, 0.985], [-2.253, 0.056, -0.202], [-0.072, 0.903, 1.762], [1.407, -0.625, 0.638], [-0.06, -1.559, 1.053], [0.951, -3.229, -2.119], [0.146, -3.435, -0.54], [1.816, -2.772, -0.629], [2.234, 3.472, -1.308], [1.396, 2.226, -2.267], [0.469, 3.565, -1.583]]}

Bonds of each atom but hydrogen, with their lengths:
C1: C2 1.204, H13 1.062
C2: C1 1.204, C3 1.460
C3: C2 1.460, C4 1.526, H14 1.090, H15 1.091
C4: C3 1.526, C5 1.522, O9 1.432, H16 1.090
C5: C4 1.522, S6 1.813, H17 1.090, H18 1.090
S6: C5 1.813, C7 1.796, O8 1.484
C7: S6 1.796, H19 1.086, H20 1.089, H21 1.088
O8: S6 1.484
O9: C4 1.432, C10 1.357
C10: O9 1.357, C11 1.492, O12 1.203
C11: C10 1.492, H22 1.085, H23 1.089, H24 1.086
O12: C10 1.203

Double bonds: S6=O8, C10=O12
Triple bond: C1#C2

SMILES: C#CC[C@@H](C[S@](C)=O)OC(C)=O

{"atoms": ["N", "C", "C", "N", "C", "C", "C", "O", "H", "H", "H", "H", "H", "H", "H", "H", "H", "H", "H", "H"],
 "positions": [[-0.792, -0.062, -1.483], [-0.664, -0.477, -0.286], [-1.701, -0.259, 0.794], [-2.749, 0.651, 0.359], [0.591, -1.194, 0.123], [1.701, -0.225, 0.557], [1.962, 0.87, -0.474], [2.08, 0.366, -1.788], [-1.691, 0.412, -1.579], [-2.148, -1.229, 1.023], [-1.178, 0.059, 1.704], [-2.455, 1.612, 0.46], [-3.585, 0.532, 0.911], [0.946, -1.768, -0.731], [0.377, -1.89, 0.935], [1.449, 0.246, 1.511], [2.61, -0.806, 0.713], [1.167, 1.62, -0.427], [2.9, 1.374, -0.242], [1.178, 0.166, -2.08]]}

Bonds of each atom but hydrogen, with their lengths:
N1: C2 1.273, H9 1.021
C2: N1 1.273, C3 1.513, C5 1.502
C3: C2 1.513, N4 1.455, H10 1.092, H11 1.097
N4: C3 1.455, H12 1.010, H13 1.009
C5: C2 1.502, C6 1.536, H14 1.088, H15 1.091
C6: C5 1.536, C7 1.526, H16 1.093, H17 1.090
C7: C6 1.526, O8 1.412, H18 1.094, H19 1.090
O8: C7 1.412, H20 0.969

Double bond: N1=C2

SMILES: N=C(CN)CCCO

{"atoms": ["C", "C", "C", "C", "C", "O", "C", "C", "C", "C", "C", "N", "C", "C", "H", "H", "H", "H", "H", "H", "H", "H", "H", "H", "H", "H", "H", "H", "H"],
 "positions": [[-2.653, -1.323, -0.609], [-2.225, -1.553, 0.634], [-3.161, -1.722, 1.793], [-0.756, -1.649, 0.958], [-0.314, -0.521, 1.875], [0.062, -0.729, 3.007], [-0.356, 0.881, 1.295], [0.66, 1.026, 0.19], [0.279, 1.245, -1.131], [1.223, 1.351, -2.145], [2.583, 1.236, -1.859], [3.535, 1.28, -2.881], [2.972, 1.01, -0.536], [2.023, 0.909, 0.469], [-1.957, -1.211, -1.429], [-3.709, -1.254, -0.833], [-2.953, -0.988, 2.575], [-4.198, -1.614, 1.483], [-3.031, -2.706, 2.246], [-0.173, -1.6, 0.038], [-0.536, -2.584, 1.473], [-1.354, 1.07, 0.898], [-0.161, 1.578, 2.109], [-0.772, 1.337, -1.373], [0.905, 1.52, -3.165], [4.452, 1.561, -2.577], [3.246, 1.804, -3.691], [4.024, 0.912, -0.298], [2.344, 0.733, 1.488]]}

Bonds of each atom but hydrogen, with their lengths:
C1: C2 1.335, H15 1.081, H16 1.082
C2: C1 1.335, C3 1.499, C4 1.507
C3: C2 1.499, H17 1.092, H18 1.088, H19 1.091
C4: C2 1.507, C5 1.519, H20 1.090, H21 1.090
C5: C4 1.519, O6 1.211, C7 1.518
O6: C5 1.211
C7: C5 1.518, C8 1.508, H22 1.091, H23 1.089
C8: C7 1.508, C9 1.392, C14 1.396
C9: C8 1.392, C10 1.389, H24 1.082
C10: C9 1.389, C11 1.394, H25 1.082
C11: C10 1.394, N12 1.397, C13 1.397
N12: C11 1.397, H26 1.006, H27 1.007
C13: C11 1.397, C14 1.386, H28 1.083
C14: C8 1.396, C13 1.386, H29 1.083

Double bonds: C1=C2, C5=O6
Aromatic bonds: C8:C9, C8:C14, C9:C10, C10:C11, C11:C13, C13:C14

SMILES: C=C(C)CC(=O)Cc1ccc(N)cc1

{"atoms": ["C", "C", "C", "C", "C", "O", "C", "C", "C", "C", "C", "C", "N", "C", "C", "H", "H", "H", "H", "H", "H", "H", "H", "H", "H", "H", "H", "H"],
 "positions": [[-3.126, -0.431, 1.964], [-1.817, -0.194, 2.083], [-1.09, -0.32, 3.389], [-1.0, 0.252, 0.889], [-0.715, 1.729, 1.084], [0.361, 2.184, 1.384], [0.287, -0.559, 0.699], [0.879, -0.364, -0.67], [1.892, 0.569, -0.896], [2.41, 0.758, -2.169], [1.914, 0.012, -3.238], [2.445, 0.202, -4.556], [2.87, 0.355, -5.623], [0.9, -0.924, -3.027], [0.393, -1.104, -1.749], [-3.631, -0.338, 1.012], [-3.72, -0.729, 2.818], [-0.349, -1.118, 3.348], [-0.554, 0.599, 3.63], [-1.783, -0.54, 4.198], [-1.629, 0.167, 0.0], [-1.596, 2.386, 0.978], [1.009, -0.27, 1.462], [0.051, -1.615, 0.844], [2.266, 1.155, -0.068], [3.196, 1.48, -2.34], [0.525, -1.503, -3.858], [-0.387, -1.838, -1.585]]}

Bonds of each atom but hydrogen, with their lengths:
C1: C2 1.336, H16 1.082, H17 1.082
C2: C1 1.336, C3 1.500, C4 1.514
C3: C2 1.500, H18 1.090, H19 1.091, H20 1.088
C4: C2 1.514, C5 1.517, C7 1.533, H21 1.092
C5: C4 1.517, O6 1.206, H22 1.104
O6: C5 1.206
C7: C4 1.533, C8 1.504, H23 1.089, H24 1.092
C8: C7 1.504, C9 1.396, C15 1.396
C9: C8 1.396, C10 1.387, H25 1.081
C10: C9 1.387, C11 1.395, H26 1.081
C11: C10 1.395, C12 1.434, C14 1.396
C12: C11 1.434, N13 1.159
N13: C12 1.159
C14: C11 1.396, C15 1.387, H27 1.080
C15: C8 1.396, C14 1.387, H28 1.084

Double bonds: C1=C2, C5=O6
Triple bond: C12#N13
Aromatic bonds: C8:C9, C8:C15, C9:C10, C10:C11, C11:C14, C14:C15

SMILES: C=C(C)[C@@H](C=O)Cc1ccc(C#N)cc1

{"atoms": ["C", "C", "C", "C", "N", "O", "C", "N", "O", "H", "H", "H", "H", "H", "H", "H", "H"],
 "positions": [[2.207, 0.386, 0.419], [0.798, 0.208, -0.061], [-0.17, -0.055, 0.835], [-1.625, -0.301, 0.658], [-2.166, -1.044, 1.657], [-2.328, 0.141, -0.241], [0.702, 0.267, -1.57], [-0.448, 0.697, -2.12], [1.693, -0.025, -2.223], [2.264, 0.32, 1.503], [2.85, -0.365, -0.034], [2.59, 1.355, 0.098], [0.151, -0.131, 1.869], [-1.591, -1.518, 2.325], [-3.133, -1.3, 1.576], [-1.297, 0.713, -1.566], [-0.497, 0.652, -3.123]]}

Bonds of each atom but hydrogen, with their lengths:
C1: C2 1.499, H10 1.088, H11 1.088, H12 1.090
C2: C1 1.499, C3 1.345, C7 1.513
C3: C2 1.345, C4 1.486, H13 1.085
C4: C3 1.486, N5 1.357, O6 1.224
N5: C4 1.357, H14 1.001, H15 1.004
O6: C4 1.224
C7: C2 1.513, N8 1.345, O9 1.222
N8: C7 1.345, H16 1.014, H17 1.005
O9: C7 1.222

Double bonds: C2=C3, C4=O6, C7=O9

SMILES: C/C(=C/C(N)=O)C(N)=O

{"atoms": ["C", "C", "C", "C", "C", "C", "C", "N", "C", "C", "Cl", "H", "H", "H", "H", "H", "H", "H", "H"],
 "positions": [[-0.949, -3.078, -1.877], [-0.597, -1.97, -0.998], [-0.291, -1.051, -0.276], [0.084, 0.049, 0.553], [0.383, -0.132, 1.903], [0.745, 0.966, 2.666], [0.792, 2.212, 2.056], [0.51, 2.409, 0.766], [0.168, 1.352, 0.03], [-0.125, 1.621, -1.411], [1.284, 1.186, -2.432], [-2.002, -3.334, -1.772], [-0.762, -2.813, -2.915], [-0.358, -3.959, -1.637], [0.329, -1.122, 2.333], [0.987, 0.862, 3.713], [1.065, 3.093, 2.621], [-0.957, 1.026, -1.773], [-0.306, 2.679, -1.555]]}

Bonds of each atom but hydrogen, with their lengths:
C1: C2 1.457, H12 1.089, H13 1.087, H14 1.088
C2: C1 1.457, C3 1.208
C3: C2 1.208, C4 1.428
C4: C3 1.428, C5 1.395, C9 1.407
C5: C4 1.395, C6 1.385, H15 1.081
C6: C5 1.385, C7 1.388, H16 1.080
C7: C6 1.388, N8 1.335, H17 1.082
N8: C7 1.335, C9 1.333
C9: C4 1.407, N8 1.333, C10 1.495
C10: C9 1.495, Cl11 1.794, H18 1.085, H19 1.083
Cl11: C10 1.794

Triple bond: C2#C3
Aromatic bonds: C4:C5, C4:C9, C5:C6, C6:C7, C7:N8, N8:C9

SMILES: CC#Cc1cccnc1CCl